Tautomeric equilibria (calculated, gas phase, 298.15 K, from a machine-learned potential, ±1.5 kJ/mol)

| tautomer A | tautomer B | ΔH (A to B) (kJ/mol) | ΔG (A to B) (kJ/mol) |
| --- | --- | --- | --- |
| O=CCCC(=O)CF | OC=CC=C(O)CF | 59.9 | 62.9 |
| O=CCCC(=O)CF | OC=CCC(O)=CF | 75.2 | 79.0 |
| O=CCCC(=O)CF | O=CCCC(O)=CF | 44.1 | 45.4 |
| O=CCCC(=O)CF | O=CCC=C(O)CF | 38.1 | 41.6 |